# Bonds broken and formed, calculated (isolated molecules, 298.15 K, bond dissociation enthalpies in kcal/mol, from a machine-learned potential, ±0.6 kcal/mol)

C[Si](C)(C)C(c1ccccc1)S(C)(=O)=O + ClCl -> Clc1ccccc1 + C[Si](C)(C)C(Cl)S(C)(=O)=O: ΔH -15.6 kcal/mol
  broken: C-C in C[Si](C)(C)C(c1ccccc1)S(C)(=O)=O 102.9, Cl-Cl in ClCl 57.8
  formed: C-Cl in Clc1ccccc1 96.9, C-Cl in C[Si](C)(C)C(Cl)S(C)(=O)=O 79.4

ClC(c1ccccc1)C1CC1 + CCl -> C + Clc1ccc(C(Cl)C2CC2)cc1: ΔH -5.2 kcal/mol
  broken: H-C in ClC(c1ccccc1)C1CC1 113.0, C-Cl in CCl 83.6
  formed: H-C in C 104.7, C-Cl in Clc1ccc(C(Cl)C2CC2)cc1 97.1

FCC(c1ccccc1)c1ccncc1 + N -> Nc1ccncc1 + FCCc1ccccc1: ΔH 2.0 kcal/mol
  broken: C-C in FCC(c1ccccc1)c1ccncc1 90.5, N-H in N 107.2
  formed: C-N in Nc1ccncc1 105.9, C-H in FCCc1ccccc1 89.8